Geometry of CP(C)[C@H]1CNC[C@H]1/C=C\[C@@H]1CCc2cc3ccnnc3cc21, C19H24N3P, calculated (gas phase, Å, at the energy minimum)

47
CP(C)[C@H]1CNC[C@H]1/C=C\[C@@H]1CCc2cc3ccnnc3cc21
H 0.582 3.075 -0.827
C 2.612 2.870 2.521
C -1.076 -2.774 -1.338
C 3.180 5.276 2.182
H -0.606 -3.117 -0.410
C -0.596 -1.350 -1.709
C 1.217 1.841 0.819
C 1.821 4.146 0.578
C -0.567 -3.543 -2.567
H 3.164 2.837 3.452
H -2.921 -5.294 -1.820
N 1.717 5.284 -0.165
C 1.951 1.777 2.037
H 2.712 -0.198 2.336
C 3.031 6.375 1.376
C -0.782 0.589 -0.086
H -2.310 -0.034 -1.348
P -2.919 -2.932 -1.165
H 0.110 -0.815 -3.700
N -0.863 -2.697 -3.723
H 0.515 -3.670 -2.482
C 0.577 0.502 0.532
C -3.033 -4.746 -0.886
C -3.130 -2.411 0.586
H -1.421 1.369 0.319
H -4.023 -4.969 -0.490
H 3.485 7.325 1.617
C 1.836 0.392 2.619
H -3.009 -1.335 0.684
C -1.286 -0.212 -1.030
H -2.283 -5.095 -0.173
H -0.310 0.178 2.473
H 3.763 5.324 3.092
H 1.773 0.389 3.705
H 0.470 -1.320 -1.475
C 0.578 -0.156 1.931
C 1.143 2.995 0.094
C -0.753 -1.306 -3.250
H -4.137 -2.675 0.908
H -1.641 -0.742 -3.535
H 1.251 -0.066 -0.116
H -1.822 -2.864 -3.996
H -1.003 -4.532 -2.697
C 2.555 4.084 1.787
H -2.410 -2.909 1.239
N 2.310 6.375 0.225
H 0.548 -1.243 1.874

Rotational constants (GHz): 0.604, 0.093, 0.087